# Computed bonds broken and formed (isolated molecules, 298.15 K, bond dissociation enthalpies in kcal/mol, from a machine-learned potential, ±0.5 kcal/mol)

Nc1cnccc1Cl + water (O) → hydroxylamine (NO) + Clc1ccncc1; broken N-C in Nc1cnccc1Cl 107.2, O-H in water (O) 118.6; formed N-O in hydroxylamine (NO) 63.6, C-H in Clc1ccncc1 115.0; ΔH 225.8 - 178.6 = 47.2 kcal/mol